## Calculated isomers (isolated molecules, 298.15 K)

### C11H6F3N3O (±0.8 kcal/mol)

{"isomer": "N#Cc1ccc(-c2cc(OC(F)(F)F)n[nH]2)cc1", "enthalpy_above_the_lowest_of_these_kcal_per_mol": 0.0}
{"isomer": "N#Cc1ccc(-c2cc(OC(F)(F)F)[nH]n2)cc1", "enthalpy_above_the_lowest_of_these_kcal_per_mol": 1.0}
{"isomer": "FC(F)(F)Oc1cccc(C#Cn2ccnn2)c1", "enthalpy_above_the_lowest_of_these_kcal_per_mol": 58.9}
{"isomer": "C#CNC(=O)c1cc(C#C)nc(N)c1C(F)(F)F", "enthalpy_above_the_lowest_of_these_kcal_per_mol": 59.4}

### C15H20N2O6S (±0.3 kcal/mol)

{"isomer": "COC(=O)[C@H]1CC[C@]23CCCO[C@H]2[C@@]3(S(=O)(=O)Nc2ncco2)C1", "enthalpy_above_the_lowest_of_these_kcal_per_mol": 0.0}
{"isomer": "COC(=O)[C@H]1CC[C@@]23CCCO[C@H]2[C@@]3(S(=O)(=O)Nc2ncco2)C1", "enthalpy_above_the_lowest_of_these_kcal_per_mol": 1.5}
{"isomer": "COC(=O)[C@H]1CC[C@]23CCCO[C@@H]2[C@]3(S(=O)(=O)Nc2ncco2)C1", "enthalpy_above_the_lowest_of_these_kcal_per_mol": 2.3}

### C9H15F3O (±0.6 kcal/mol)

{"isomer": "CCO[C@H]1CCCC[C@H]1C(F)(F)F", "enthalpy_above_the_lowest_of_these_kcal_per_mol": 0.0}
{"isomer": "COC[C@@H]1CC[C@@H](C(F)(F)F)CC1", "enthalpy_above_the_lowest_of_these_kcal_per_mol": 1.9}
{"isomer": "CC(C)[C@]1(C)CO[C@H](C(F)(F)F)C1", "enthalpy_above_the_lowest_of_these_kcal_per_mol": 2.1}
{"isomer": "CC(C)(C)[C@H]1CO[C@@H](C(F)(F)F)C1", "enthalpy_above_the_lowest_of_these_kcal_per_mol": 2.7}
{"isomer": "CC(C)(C)[C@H]1CC[C@@H]1OC(F)(F)F", "enthalpy_above_the_lowest_of_these_kcal_per_mol": 10.5}
{"isomer": "O[C@H]1CCCCC[C@@H](C(F)F)[C@@H]1F", "enthalpy_above_the_lowest_of_these_kcal_per_mol": 11.6}

### C12H13F2NO4 (±0.8 kcal/mol)

{"isomer": "COC(=O)c1cc2c(o1)[C@H](NC(=O)CC(F)F)CC2", "enthalpy_above_the_lowest_of_these_kcal_per_mol": 0.0}
{"isomer": "N[C@H]1[C@H](OC(=O)c2ccoc2)[C@@H](C=O)C[C@@H]1C(F)F", "enthalpy_above_the_lowest_of_these_kcal_per_mol": 7.4}